One bond to hydrogen stretched or pressed: calculated positions (Å) and forces (eV/Å, ±0.009); atoms in the order of the SMILES, hydrogens last

molecule                         bond    relaxed length (Å)  length (Å)  force on H, away from its neighbour (eV/Å)  energy above the relaxed shape (eV)
C=C(C)C[C@@](O)(C#N)[Si](C)(C)C  C3–H17  1.08                1.30        -3.98                                       0.53

C=C(C)C[C@@](O)(C#N)[Si](C)(C)C

atom  x (Å)  y (Å)  z (Å)  Fx (eV/Å)  Fy (eV/Å)  Fz (eV/Å)
C1    2.16   2.47   -0.58  0.00       -0.01      0.00
C2    1.00   2.29   0.05   -0.10      -0.10      0.20
C3    0.58   3.15   1.22   -0.56      -1.90      2.69
C4    0.06   1.19   -0.37  0.02       0.02       -0.03
C5    0.34   -0.14  0.37   0.01       -0.01      0.02
O6    1.69   -0.55  0.19   -0.03      -0.01      -0.01
C7    0.02   -0.01  1.80   -0.02      -0.04      0.02
N8    -0.28  0.04   2.92   0.00       -0.04      -0.02
Si9   -0.73  -1.58  -0.33  0.00       -0.01      0.01
C10   -0.26  -1.78  -2.12  0.01       0.00       0.00
C11   -2.52  -1.11  -0.14  -0.01      -0.02      0.00
C12   -0.31  -3.10  0.66   -0.02      0.03       0.03
H13   2.43   1.87   -1.44  -0.01      0.02       0.01
H14   2.85   3.24   -0.27  0.03       0.02       0.02
H15   1.34   3.88   1.45   -0.01      -0.08      0.14
H16   -0.35  3.68   0.98   -0.05      -0.12      0.16
H17   0.34   2.43   2.28   0.71       2.23       -3.22
H18   0.19   0.99   -1.44  0.00       0.00       0.00
H19   -0.98  1.48   -0.20  -0.01      0.00       0.01
H20   2.25   0.22   0.34   0.02       0.02       0.01
H21   -0.75  -2.66  -2.54  0.00       -0.01      0.00
H22   -0.55  -0.93  -2.73  0.00       0.01       0.00
H23   0.82   -1.92  -2.22  -0.01      0.00       0.00
H24   -2.75  -0.87  0.90   0.00       0.00       0.00
H25   -3.16  -1.94  -0.44  0.01       0.01       0.00
H26   -2.78  -0.25  -0.75  0.00       0.01       0.00
H27   -0.56  -2.96  1.71   0.01       0.00       -0.03
H28   0.75   -3.32  0.59   0.01       0.00       0.00
H29   -0.87  -3.96  0.29   0.00       -0.01      -0.01